Calculated geometry (isolated molecules, Å, at the energy minimum)

20
C6H10N2OSi
N -1.8321 0.4884 -1.8786
Si -2.3561 2.9545 -0.7828
O 1.6706 -1.7195 0.8030
H 0.6138 -0.4072 2.0026
C 1.0951 -0.4579 1.0188
C -1.4643 1.2960 -0.8690
H -1.5104 -1.3419 -2.7616
H -3.7900 2.7149 -0.5377
H 3.0533 -2.9908 1.5435
H 2.2175 -2.0227 2.7782
C -1.2150 -0.6911 -1.9485
N -0.5390 1.0107 0.0566
H -1.7859 3.7610 0.3084
C 0.0665 -0.1783 -0.0346
H 0.2531 -2.0373 -1.0989
H 1.8533 0.3332 0.9865
H -2.1958 3.6520 -2.0708
H 3.4581 -1.2720 1.7492
C -0.2435 -1.0826 -1.0388
C 2.6510 -2.0095 1.7743

Structure: COCc1ccnc([SiH3])n1